## Computed bond dissociation enthalpies (gas phase, 298.15 K, some bonds left out, ±0.03 eV)

### CS(=O)(=O)CCc1nc(Br)no1

bond: radicals formed | bond dissociation enthalpy (eV)
C-S: C[S](=O)=O + [CH2]Cc1nc(Br)no1 | 3.104
C-S: methyl radical ([CH3]) + O=[S](=O)CCc1nc(Br)no1 | 3.139
C-C: [CH2]S(C)(=O)=O + [CH2]c1nc(Br)no1 | 3.602
C-Br: CS(=O)(=O)CCc1n[c]no1 + bromine atom ([Br]) | 3.646
C-H: CS(=O)(=O)C[CH]c1nc(Br)no1 + hydrogen atom ([H]) | 3.857
C-H: CS(=O)(=O)[CH]Cc1nc(Br)no1 + hydrogen atom ([H]) | 4.388
C-H: [CH2]S(=O)(=O)CCc1nc(Br)no1 + hydrogen atom ([H]) | 4.527
C-C: [CH2]CS(C)(=O)=O + Brc1n[c]on1 | 4.885

### CS(=O)(=O)CN(B(O)O)c1cccc(CCCc2nc[nH]n2)c1

C-S: methyl radical ([CH3]) + O=[S](=O)CN(B(O)O)c1cccc(CCCc2nc[nH]n2)c1 | 3.099
C-S: C[S](=O)=O + [CH2]N(B(O)O)c1cccc(CCCc2nc[nH]n2)c1 | 3.123
C-C: [CH2]c1cccc(N(CS(C)(=O)=O)B(O)O)c1 + [CH2]Cc1nc[nH]n1 | 3.649
C-C: [CH2]Cc1cccc(N(CS(C)(=O)=O)B(O)O)c1 + [CH2]c1nc[nH]n1 | 3.769
C-N: [CH2]S(C)(=O)=O + OB(O)[N]c1cccc(CCCc2nc[nH]n2)c1 | 3.855
C-H: CS(=O)(=O)CN(B(O)O)c1cccc(CC[CH]c2nc[nH]n2)c1 + hydrogen atom ([H]) | 3.868
C-H: CS(=O)(=O)CN(B(O)O)c1cccc([CH]CCc2nc[nH]n2)c1 + hydrogen atom ([H]) | 3.884
C-H: CS(=O)(=O)[CH]N(B(O)O)c1cccc(CCCc2nc[nH]n2)c1 + hydrogen atom ([H]) | 4.138
C-H: CS(=O)(=O)CN(B(O)O)c1cccc(C[CH]Cc2nc[nH]n2)c1 + hydrogen atom ([H]) | 4.229
C-H: [CH2]S(=O)(=O)CN(B(O)O)c1cccc(CCCc2nc[nH]n2)c1 + hydrogen atom ([H]) | 4.549
N-H: CS(=O)(=O)CN(B(O)O)c1cccc(CCCC2=N[N]C=N2)c1 + hydrogen atom ([H]) | 4.682
C-C: CS(=O)(=O)CN(B(O)O)c1c[c]ccc1 + [CH2]CCc1nc[nH]n1 | 4.720
B-N: CS(=O)(=O)C[N]c1cccc(CCCc2nc[nH]n2)c1 + O[B]O | 4.752
C-H: CS(=O)(=O)CN(B(O)O)c1[c]c(CCCc2nc[nH]n2)ccc1 + hydrogen atom ([H]) | 4.830
C-N: CS(=O)(=O)C[N]B(O)O + [c]1cccc(CCCc2nc[nH]n2)c1 | 4.842
C-H: CS(=O)(=O)CN(B(O)O)c1c[c]cc(CCCc2nc[nH]n2)c1 + hydrogen atom ([H]) | 4.886
C-H: CS(=O)(=O)CN(B(O)O)c1[c]ccc(CCCc2nc[nH]n2)c1 + hydrogen atom ([H]) | 4.899
C-H: CS(=O)(=O)CN(B(O)O)c1cc[c]c(CCCc2nc[nH]n2)c1 + hydrogen atom ([H]) | 4.917
O-H: CS(=O)(=O)CN(B([O])O)c1cccc(CCCc2nc[nH]n2)c1 + hydrogen atom ([H]) | 5.072
C-C: [CH2]CCc1cccc(N(CS(C)(=O)=O)B(O)O)c1 + [c]1nc[nH]n1 | 5.096
C-H: CS(=O)(=O)CN(B(O)O)c1cccc(CCCc2n[c][nH]n2)c1 + hydrogen atom ([H]) | 5.161
B-O: CS(=O)(=O)CN([B]O)c1cccc(CCCc2nc[nH]n2)c1 + hydroxyl radical ([OH]) | 6.308

### CS(=O)(=O)CN(c1ccc(C=O)cc1)c1nccs1

C-S: C[S](=O)=O + [CH2]N(c1ccc(C=O)cc1)c1nccs1 | 2.767
C-N: [CH2]S(C)(=O)=O + O=Cc1ccc([N]c2nccs2)cc1 | 2.984
C-S: methyl radical ([CH3]) + O=Cc1ccc(N(C[S](=O)=O)c2nccs2)cc1 | 3.007
C-N: CS(=O)(=O)C[N]c1nccs1 + O=Cc1cc[c]cc1 | 3.737
C-N: CS(=O)(=O)C[N]c1ccc(C=O)cc1 + [c]1nccs1 | 3.861
C-H: CS(=O)(=O)CN(c1ccc([C]=O)cc1)c1nccs1 + hydrogen atom ([H]) | 3.943
C-H: CS(=O)(=O)[CH]N(c1ccc(C=O)cc1)c1nccs1 + hydrogen atom ([H]) | 4.096
C-C: CS(=O)(=O)CN(c1cc[c]cc1)c1nccs1 + formyl radical ([CH]=O) | 4.285
C-H: [CH2]S(=O)(=O)CN(c1ccc(C=O)cc1)c1nccs1 + hydrogen atom ([H]) | 4.525
C-H: CS(=O)(=O)CN(c1[c]cc(C=O)cc1)c1nccs1 + hydrogen atom ([H]) | 4.766
C-H: CS(=O)(=O)CN(c1c[c]c(C=O)cc1)c1nccs1 + hydrogen atom ([H]) | 4.915
C-H: CS(=O)(=O)CN(c1ccc(C=O)cc1)c1n[c]cs1 + hydrogen atom ([H]) | 4.971
C-H: CS(=O)(=O)CN(c1ccc(C=O)cc1)c1nc[c]s1 + hydrogen atom ([H]) | 5.148

### CS(=O)(=O)CNc1cncc(S(C)(=O)=O)c1

C-S: C[S](=O)=O + [CH2]Nc1cncc(S(C)(=O)=O)c1 | 2.709
C-S: methyl radical ([CH3]) + CS(=O)(=O)c1cncc(NC[S](=O)=O)c1 | 2.956
C-S: CS(=O)(=O)CNc1cncc([S](=O)=O)c1 + methyl radical ([CH3]) | 3.146
C-N: [CH2]S(C)(=O)=O + CS(=O)(=O)c1cncc([NH])c1 | 3.376
C-S: CS(=O)(=O)CNc1c[c]cnc1 + C[S](=O)=O | 3.567
C-H: CS(=O)(=O)[CH]Nc1cncc(S(C)(=O)=O)c1 + hydrogen atom ([H]) | 3.842
N-H: CS(=O)(=O)C[N]c1cncc(S(C)(=O)=O)c1 + hydrogen atom ([H]) | 3.864
C-N: CS(=O)(=O)C[NH] + CS(=O)(=O)c1c[c]cnc1 | 4.436
C-H: [CH2]S(=O)(=O)CNc1cncc(S(C)(=O)=O)c1 + hydrogen atom ([H]) | 4.512
C-H: [CH2]S(=O)(=O)c1cncc(NCS(C)(=O)=O)c1 + hydrogen atom ([H]) | 4.526
C-H: CS(=O)(=O)CNc1[c]ncc(S(C)(=O)=O)c1 + hydrogen atom ([H]) | 4.595
C-H: CS(=O)(=O)CNc1cn[c]c(S(C)(=O)=O)c1 + hydrogen atom ([H]) | 4.756
C-H: CS(=O)(=O)CNc1[c]c(S(C)(=O)=O)cnc1 + hydrogen atom ([H]) | 4.893

### CS(=O)(=O)COB(O)CC(=O)Nc1c[nH]c(N)c1

C-S: C[S](=O)=O + [CH2]OB(O)CC(=O)Nc1c[nH]c(N)c1 | 2.973
C-S: methyl radical ([CH3]) + Nc1cc(NC(=O)CB(O)OC[S](=O)=O)c[nH]1 | 3.094
N-H: CS(=O)(=O)COB(O)CC(=O)NC1=C[N]C(N)=C1 + hydrogen atom ([H]) | 3.265
N-H: CS(=O)(=O)COB(O)CC(=O)Nc1c[nH]c([NH])c1 + hydrogen atom ([H]) | 3.379
C-N: CS(=O)(=O)COB(O)C[C]=O + [NH]c1c[nH]c(N)c1 | 3.595
N-H: CS(=O)(=O)COB(O)CC(=O)[N]c1c[nH]c(N)c1 + hydrogen atom ([H]) | 3.724
C-C: [CH2]B(O)OCS(C)(=O)=O + Nc1cc(N[C]=O)c[nH]1 | 3.849
C-H: CS(=O)(=O)COB(O)[CH]C(=O)Nc1c[nH]c(N)c1 + hydrogen atom ([H]) | 4.069
C-O: [CH2]S(C)(=O)=O + Nc1cc(NC(=O)CB([O])O)c[nH]1 | 4.095
C-H: CS(=O)(=O)[CH]OB(O)CC(=O)Nc1c[nH]c(N)c1 + hydrogen atom ([H]) | 4.215
C-H: [CH2]S(=O)(=O)COB(O)CC(=O)Nc1c[nH]c(N)c1 + hydrogen atom ([H]) | 4.538
C-B: CS(=O)(=O)CO[B]O + [CH2]C(=O)Nc1c[nH]c(N)c1 | 4.644
C-N: CS(=O)(=O)COB(O)CC(=O)Nc1c[c][nH]c1 + amino radical ([NH2]) | 4.683
C-H: CS(=O)(=O)COB(O)CC(=O)Nc1[c][nH]c(N)c1 + hydrogen atom ([H]) | 4.811
O-H: CS(=O)(=O)COB([O])CC(=O)Nc1c[nH]c(N)c1 + hydrogen atom ([H]) | 4.979
C-N: CS(=O)(=O)COB(O)CC([NH])=O + Nc1c[c]c[nH]1 | 5.054
C-H: CS(=O)(=O)COB(O)CC(=O)Nc1[c]c(N)[nH]c1 + hydrogen atom ([H]) | 5.248
B-O: CS(=O)(=O)C[O] + Nc1cc(NC(=O)C[B]O)c[nH]1 | 6.051
B-O: CS(=O)(=O)CO[B]CC(=O)Nc1c[nH]c(N)c1 + hydroxyl radical ([OH]) | 6.520

### CS(=O)(=O)COC(=O)c1c[nH]nc1S(=O)(=O)Nc1ccccc1

N-S: CS(=O)(=O)COC(=O)c1c[nH]nc1[S](=O)=O + [NH]c1ccccc1 | 2.994
C-S: C[S](=O)=O + [CH2]OC(=O)c1c[nH]nc1S(=O)(=O)Nc1ccccc1 | 3.102
C-S: methyl radical ([CH3]) + O=C(OC[S](=O)=O)c1c[nH]nc1S(=O)(=O)Nc1ccccc1 | 3.364
C-S: CS(=O)(=O)COC(=O)c1[c]n[nH]c1 + O=[S](=O)Nc1ccccc1 | 3.986
C-O: [CH2]S(C)(=O)=O + [O]C(=O)c1c[nH]nc1S(=O)(=O)Nc1ccccc1 | 4.095
N-H: CS(=O)(=O)COC(=O)c1c[nH]nc1S(=O)(=O)[N]c1ccccc1 + hydrogen atom ([H]) | 4.178
C-H: CS(=O)(=O)[CH]OC(=O)c1c[nH]nc1S(=O)(=O)Nc1ccccc1 + hydrogen atom ([H]) | 4.255
C-H: [CH2]S(=O)(=O)COC(=O)c1c[nH]nc1S(=O)(=O)Nc1ccccc1 + hydrogen atom ([H]) | 4.552
C-O: CS(=O)(=O)C[O] + O=[C]c1c[nH]nc1S(=O)(=O)Nc1ccccc1 | 4.579
C-N: CS(=O)(=O)COC(=O)c1c[nH]nc1S([NH])(=O)=O + phenyl radical ([c]1ccccc1) | 4.750
C-H: CS(=O)(=O)COC(=O)c1c[nH]nc1S(=O)(=O)Nc1c[c]ccc1 + hydrogen atom ([H]) | 4.889
C-H: CS(=O)(=O)COC(=O)c1c[nH]nc1S(=O)(=O)Nc1cc[c]cc1 + hydrogen atom ([H]) | 4.920
C-H: CS(=O)(=O)COC(=O)c1c[nH]nc1S(=O)(=O)Nc1[c]cccc1 + hydrogen atom ([H]) | 4.967
N-H: CS(=O)(=O)COC(=O)C1=C[N]N=C1S(=O)(=O)Nc1ccccc1 + hydrogen atom ([H]) | 5.056
C-H: CS(=O)(=O)COC(=O)c1[c][nH]nc1S(=O)(=O)Nc1ccccc1 + hydrogen atom ([H]) | 5.259
C-C: CS(=O)(=O)CO[C]=O + O=S(=O)(Nc1ccccc1)c1[c]c[nH]n1 | 5.337

### CS(=O)(=O)COc1cocn1

C-O: [CH2]S(C)(=O)=O + [O]c1cocn1 | 2.650
C-S: C[S](=O)=O + [CH2]Oc1cocn1 | 2.895
C-S: methyl radical ([CH3]) + O=[S](=O)COc1cocn1 | 3.092
C-H: CS(=O)(=O)[CH]Oc1cocn1 + hydrogen atom ([H]) | 4.232
C-H: [CH2]S(=O)(=O)COc1cocn1 + hydrogen atom ([H]) | 4.548
C-O: CS(=O)(=O)C[O] + [c]1cocn1 | 4.670
C-H: CS(=O)(=O)COc1co[c]n1 + hydrogen atom ([H]) | 5.179
C-H: CS(=O)(=O)COc1[c]ocn1 + hydrogen atom ([H]) | 5.352

### CS(=O)(=O)CS(=O)(=O)C1Nc2ncc(OCBr)cc2O1

C-O: CS(=O)(=O)CS(=O)(=O)C1Nc2ncc([O])cc2O1 + [CH2]Br | 2.596
C-S: [CH2]S(C)(=O)=O + O=[S](=O)C1Nc2ncc(OCBr)cc2O1 | 2.682
C-S: CS(=O)(=O)C[S](=O)=O + BrCOc1cnc2c(c1)O[CH]N2 | 2.723
C-Br: [CH2]Oc1cnc2c(c1)OC(S(=O)(=O)CS(C)(=O)=O)N2 + bromine atom ([Br]) | 2.953
C-S: C[S](=O)=O + [CH2]S(=O)(=O)C1Nc2ncc(OCBr)cc2O1 | 3.109
C-S: methyl radical ([CH3]) + O=[S](=O)CS(=O)(=O)C1Nc2ncc(OCBr)cc2O1 | 3.292
N-H: CS(=O)(=O)CS(=O)(=O)C1[N]c2ncc(OCBr)cc2O1 + hydrogen atom ([H]) | 3.512
C-H: CS(=O)(=O)CS(=O)(=O)[C]1Nc2ncc(OCBr)cc2O1 + hydrogen atom ([H]) | 3.801
C-H: CS(=O)(=O)CS(=O)(=O)C1Nc2ncc(O[CH]Br)cc2O1 + hydrogen atom ([H]) | 4.204
C-O: CS(=O)(=O)CS(=O)(=O)C1Nc2nc[c]cc2O1 + [O]CBr | 4.295
C-H: CS(=O)(=O)[CH]S(=O)(=O)C1Nc2ncc(OCBr)cc2O1 + hydrogen atom ([H]) | 4.424
C-H: CS(=O)(=O)CS(=O)(=O)C1Nc2n[c]c(OCBr)cc2O1 + hydrogen atom ([H]) | 4.820
C-H: CS(=O)(=O)CS(=O)(=O)C1Nc2ncc(OCBr)[c]c2O1 + hydrogen atom ([H]) | 4.997